Proton affinities (calculated, isolated molecules, 298.15 K, machine-learned potential, ±2 kJ/mol):

**N#Cc1cc(CN)[nH]n1**

ion formed: atom | proton affinity (kJ/mol)
N#Cc1cc(CN)[nH][nH+]1: N | 872.7
N#Cc1cc(C[NH3+])[nH]n1: N | 843.7
[NH+]#Cc1cc(CN)[nH]n1: N | 827.5

**N#Cc1cc(Cl)n[nH]1**

N#Cc1cc(Cl)[nH+][nH]1: N | 814.4
[NH+]#Cc1cc(Cl)n[nH]1: N | 757.5

**N#Cc1cc(F)[nH]n1**

N#Cc1cc(F)[nH][nH+]1: N | 809.0
[NH+]#Cc1cc(F)[nH]n1: N | 789.7

**N#Cc1cc(S)n[nH]1**

N#Cc1cc(S)[nH+][nH]1: N | 835.5
[NH+]#Cc1cc(S)n[nH]1: N | 771.2
N#Cc1cc([SH2+])n[nH]1: S | 742.7

**NC(=O)c1cc(-c2ccccc2)n[nH]1**

NC(=O)c1cc(-c2ccccc2)[nH+][nH]1: N | 907.9
NC(=[OH+])c1cc(-c2ccccc2)n[nH]1: O | 852.4

**NC(=O)c1cc(Br)[nH]n1**

NC(=[OH+])c1cc(Br)[nH]n1: O | 889.7
NC(=O)c1cc(Br)[nH][nH+]1: N | 869.8